Enthalpies of isomers of C7H11F2N5O, computed (gas phase, 298.15 K, from a machine-learned potential, ±3 kJ/mol)

isomer: ΔH relative to the lowest isomer listed (kJ/mol)
NCN(c1cnc(F)[nH]1)[C@@H](F)C/C=N\O: 91
O[C@@H]([C@@H]1CCNN1)n1ncc(C(F)F)n1: 78
CC(C)(C)N(C(=O)c1nn[nH]n1)C(F)F: 0